Bonds broken and formed, computed (isolated molecules, 298.15 K, bond dissociation enthalpies in kJ/mol, ±2 kJ/mol):

CS(=O)(=O)c1cc[nH]n1 + ClCl -> Cl + CS(=O)(=O)c1cc(Cl)[nH]n1; broken H-C in CS(=O)(=O)c1cc[nH]n1 503.4, Cl-Cl in ClCl 242.0; formed H-Cl in Cl 431.1, C-Cl in CS(=O)(=O)c1cc(Cl)[nH]n1 417.7; ΔH 745.4 - 848.8 = -103.4 kJ/mol

CN(C)c1cccc(O)n1 + ClCl -> Cl + CN(CCl)c1cccc(O)n1; broken H-C in CN(C)c1cccc(O)n1 380.0, Cl-Cl in ClCl 242.0; formed H-Cl in Cl 431.1, C-Cl in CN(CCl)c1cccc(O)n1 329.0; ΔH 622.0 - 760.1 = -138.1 kJ/mol

CCc1nc(C(C)=O)cs1 + OO -> CC(=O)c1csc(C(C)O)n1 + O; broken C-H in CCc1nc(C(C)=O)cs1 359.6, O-O in OO 209.5; formed C-O in CC(=O)c1csc(C(C)O)n1 342.8, H-O in O 496.4; ΔH 569.1 - 839.2 = -270.1 kJ/mol

O=C(CO)C(O)Br + C -> CBr + O=C(CO)CO; broken Br-C in O=C(CO)C(O)Br 220.5, C-H in C 438.0; formed Br-C in CBr 293.5, C-H in O=C(CO)CO 338.1; ΔH 658.5 - 631.6 = 26.9 kJ/mol